Computed reaction energies (gas phase, 298.15 K, from a machine-learned potential, ±0.03 eV)

reaction,type,ΔH (eV),Gibbs energy of reaction (eV),log10 K
CC(=O)OCC(=O)NC[SiH3] + ClCl (chlorine) → CC(=O)OCC(=O)NC([SiH3])Cl + Cl (hydrogen chloride),chlorination of a saturated carbon,-1.327,-1.236,20.9
NNC1OCNC(F)(OC(=O)c2cncnc2S(N)(=O)=O)C1(F)Br + N (ammonia) → NNC1OCNC(F)(OC(=O)c2cncnc2S(N)(=O)=O)C1(N)F + Br (hydrogen bromide),exchange of bromine for amino,-0.343,-0.299,5.1
COC(C)=NCS(C)(=O)=O + [H][H] (hydrogen) → COC(C)NCS(C)(=O)=O,hydrogenation of the C=N bond,-0.518,-0.145,2.5